# Bond strengths (calculated, gas phase, 298.15 K, some bonds left out, ±2 kJ/mol)

## CP(C)C(CC=O)CC(N)=O

{"bond": "C-P", "radicals_formed": "C[P]C + NC(=O)C[CH]CC=O", "bond_dissociation_enthalpy_kj_per_mol": 294}
{"bond": "C-P", "radicals_formed": "[CH3] + C[P]C(CC=O)CC(N)=O", "bond_dissociation_enthalpy_kj_per_mol": 315}
{"bond": "C-C", "radicals_formed": "CP(C)[CH]CC(N)=O + [CH2]C=O", "bond_dissociation_enthalpy_kj_per_mol": 325}
{"bond": "C-C", "radicals_formed": "CP(C)[CH]CC=O + [CH2]C(N)=O", "bond_dissociation_enthalpy_kj_per_mol": 344}
{"bond": "C-C", "radicals_formed": "[CH2]C(CC(N)=O)P(C)C + [CH]=O", "bond_dissociation_enthalpy_kj_per_mol": 351}
{"bond": "C-C", "radicals_formed": "[CH2]C(CC=O)P(C)C + N[C]=O", "bond_dissociation_enthalpy_kj_per_mol": 368}
{"bond": "C-H", "radicals_formed": "CP(C)C([CH]C=O)CC(N)=O + [H]", "bond_dissociation_enthalpy_kj_per_mol": 378}
{"bond": "C-H", "radicals_formed": "CP(C)C(C[C]=O)CC(N)=O + [H]", "bond_dissociation_enthalpy_kj_per_mol": 379}
{"bond": "C-H", "radicals_formed": "CP(C)[C](CC=O)CC(N)=O + [H]", "bond_dissociation_enthalpy_kj_per_mol": 386}
{"bond": "C-H", "radicals_formed": "CP(C)C([CH]C(N)=O)CC=O + [H]", "bond_dissociation_enthalpy_kj_per_mol": 389}
{"bond": "C-H", "radicals_formed": "[CH2]P(C)C(CC=O)CC(N)=O + [H]", "bond_dissociation_enthalpy_kj_per_mol": 413}
{"bond": "C-N", "radicals_formed": "CP(C)C(C[C]=O)CC=O + [NH2]", "bond_dissociation_enthalpy_kj_per_mol": 423}
{"bond": "N-H", "radicals_formed": "CP(C)C(CC=O)CC([NH])=O + [H]", "bond_dissociation_enthalpy_kj_per_mol": 483}

## COOc1cccc(CBr)c1

{"bond": "O-O", "radicals_formed": "C[O] + [O]c1cccc(CBr)c1", "bond_dissociation_enthalpy_kj_per_mol": 77}
{"bond": "C-Br", "radicals_formed": "[CH2]c1cccc(OOC)c1 + [Br]", "bond_dissociation_enthalpy_kj_per_mol": 245}
{"bond": "C-O", "radicals_formed": "[CH3] + [O]Oc1cccc(CBr)c1", "bond_dissociation_enthalpy_kj_per_mol": 288}
{"bond": "C-O", "radicals_formed": "CO[O] + BrCc1c[c]ccc1", "bond_dissociation_enthalpy_kj_per_mol": 348}
{"bond": "C-H", "radicals_formed": "COOc1cccc([CH]Br)c1 + [H]", "bond_dissociation_enthalpy_kj_per_mol": 369}
{"bond": "C-C", "radicals_formed": "COOc1c[c]ccc1 + [CH2]Br", "bond_dissociation_enthalpy_kj_per_mol": 430}
{"bond": "C-H", "radicals_formed": "COOc1c[c]cc(CBr)c1 + [H]", "bond_dissociation_enthalpy_kj_per_mol": 473}
{"bond": "C-H", "radicals_formed": "COOc1cc[c]c(CBr)c1 + [H]", "bond_dissociation_enthalpy_kj_per_mol": 478}
{"bond": "C-H", "radicals_formed": "COOc1[c]c(CBr)ccc1 + [H]", "bond_dissociation_enthalpy_kj_per_mol": 480}
{"bond": "C-H", "radicals_formed": "COOc1[c]ccc(CBr)c1 + [H]", "bond_dissociation_enthalpy_kj_per_mol": 481}

## Clc1ncns1

{"bond": "C-Cl", "radicals_formed": "[Cl] + [c]1ncns1", "bond_dissociation_enthalpy_kj_per_mol": 393}
{"bond": "C-H", "radicals_formed": "Clc1n[c]ns1 + [H]", "bond_dissociation_enthalpy_kj_per_mol": 476}

## CCc1csc(Cc2ccccc2)n1

{"bond": "C-C", "radicals_formed": "[CH3] + [CH2]c1csc(Cc2ccccc2)n1", "bond_dissociation_enthalpy_kj_per_mol": 328}
{"bond": "C-H", "radicals_formed": "CCc1csc([CH]c2ccccc2)n1 + [H]", "bond_dissociation_enthalpy_kj_per_mol": 332}
{"bond": "C-H", "radicals_formed": "C[CH]c1csc(Cc2ccccc2)n1 + [H]", "bond_dissociation_enthalpy_kj_per_mol": 367}
{"bond": "C-C", "radicals_formed": "[CH2]c1nc(CC)cs1 + [c]1ccccc1", "bond_dissociation_enthalpy_kj_per_mol": 375}
{"bond": "C-C", "radicals_formed": "CCc1cs[c]n1 + [CH2]c1ccccc1", "bond_dissociation_enthalpy_kj_per_mol": 383}
{"bond": "C-H", "radicals_formed": "[CH2]Cc1csc(Cc2ccccc2)n1 + [H]", "bond_dissociation_enthalpy_kj_per_mol": 427}
{"bond": "C-C", "radicals_formed": "[CH2]C + [c]1csc(Cc2ccccc2)n1", "bond_dissociation_enthalpy_kj_per_mol": 442}
{"bond": "C-H", "radicals_formed": "CCc1csc(Cc2c[c]ccc2)n1 + [H]", "bond_dissociation_enthalpy_kj_per_mol": 471}
{"bond": "C-H", "radicals_formed": "CCc1csc(Cc2[c]cccc2)n1 + [H]", "bond_dissociation_enthalpy_kj_per_mol": 471}
{"bond": "C-H", "radicals_formed": "CCc1csc(Cc2cc[c]cc2)n1 + [H]", "bond_dissociation_enthalpy_kj_per_mol": 472}
{"bond": "C-H", "radicals_formed": "CCc1[c]sc(Cc2ccccc2)n1 + [H]", "bond_dissociation_enthalpy_kj_per_mol": 494}